## Calculated reaction energies (isolated molecules, 298.15 K, ±3 kJ/mol)

reaction: type, ΔH (kJ/mol), ΔG (kJ/mol)
- CCCNC(=O)OCC#N + chlorine (ClCl) ⇌ CCCNC(=O)OC(Cl)C#N + hydrogen chloride (Cl): chlorination of a saturated carbon, -105, -104
- CCCNC(=O)OCC#N + water (O) ⇌ CCCNC(=O)OCC(N)=O: addition of water to the C≡N bond, -93, -44
- CCCNS(=O)(=O)c1cccc(OC(C)=O)c1 + chlorine (ClCl) ⇌ CC(=O)Oc1cccc(S(=O)(=O)NCC(C)Cl)c1 + hydrogen chloride (Cl): chlorination of a saturated carbon, -133, -128
- CCCNS(=O)(=O)c1cccc(OC(C)=O)c1 + nitric acid (O[N+](=O)[O-]) ⇌ CCCNS(=O)(=O)c1cc(OC(C)=O)ccc1[N+](=O)[O-] + water (O): nitration of the aromatic ring with nitric acid, -98, -91
- NC(CCc1ccccc1)CC1CC1 + chlorine (ClCl) ⇌ NC(CCc1ccccc1Cl)CC1CC1 + hydrogen chloride (Cl): chlorination of the aromatic ring, -124, -120
- NC(CCc1ccccc1)CC1CC1 + hydrogen ([H][H]) ⇌ CC(C)CC(N)CCc1ccccc1: opening of the three-membered ring with hydrogen, -153, -118